Geometry of N#CCCN(C=O)CCl, C5H7ClN2O, computed (isolated molecules, Å, at the energy minimum)

16
N#CCCN(C=O)CCl
C 1.386 1.099 0.311
H 0.610 -0.543 1.503
H 0.256 -1.940 -0.522
C -1.652 0.700 -0.514
C 0.237 0.317 0.950
H 0.987 1.973 -0.201
N 2.626 -0.447 -1.398
O -1.696 1.871 -0.211
N -0.702 -0.163 -0.048
H -0.292 0.974 1.637
H -1.340 -1.689 -1.272
C 2.105 0.264 -0.649
H 2.079 1.440 1.079
H -2.361 0.225 -1.205
Cl -1.500 -2.541 0.921
C -0.742 -1.540 -0.380

Rotational constants (GHz): 1.614, 0.987, 0.717